Heats of reaction, calculated (gas phase, 298.15 K, machine-learned potential, ±3 kJ/mol)

reaction: heat of reaction (kJ/mol) | Gibbs energy of reaction (kJ/mol) | log10 K
- CC(=O)CNC(=O)CNC(C)=O + NO → CC(=O)NCC(=O)NCC(C)=NO + O: -37.2 | -29.8 | 5.2